Electron affinities of radicals (computed, isolated molecules, 298.15 K, from a machine-learned potential, ±0.5 kcal/mol)

radical,anion,electron affinity (kcal/mol)
[NH]C(=O)c1cncc(N)c1,[NH-]C(=O)c1cncc(N)c1,73.3
[NH]c1cncc(C(N)=O)c1,[NH-]c1cncc(C(N)=O)c1,50.9
[NH]C(=O)c1cncc(S)c1,[NH-]C(=O)c1cncc(S)c1,78.3
NC(=O)c1cncc([S])c1,NC(=O)c1cncc([S-])c1,66.9
[NH]Cc1cncc(-c2ccccc2)c1,[NH-]Cc1cncc(-c2ccccc2)c1,30.9
[NH]Cc1cncc(C(=O)O)c1,[NH-]Cc1cncc(C(=O)O)c1,32.9
NCc1cncc(C([O])=O)c1,NCc1cncc(C(=O)[O-])c1,89.6